# Calculated tautomers (gas phase, 298.15 K, ±0.02 eV)

tautomer A	tautomer B	ΔH (A to B) (eV)	ΔG (A to B) (eV)	B at equilibrium (%)
C[Si](C)(C)C=[N+]([O-])O	C[Si](C)(C)C[N+](=O)[O-]	-0.445	-0.446	>99
NCOC(S)=Cc1ccc([N+](=O)[O-])cc1	NCOC(=S)Cc1ccc([N+](=O)[O-])cc1	-0.576	-0.523	>99